Computed vibrations (gas phase, harmonic)

**N[C@@](O)(CF)CBr, C3H7BrFNO**

Harmonic vibrations (cm^-1): 101, 118, 176, 212, 303, 315, 374, 378, 442, 506, 557, 712, 806, 853, 898, 949, 1036, 1089, 1102, 1185, 1245, 1267, 1272, 1310, 1414, 1440, 1478, 1504, 1666, 3070, 3120, 3138, 3200, 3504, 3589, 3784
Zero-point energy: 288 kJ/mol
Entropy at 298.15 K (vibrations below 60 cm^-1 counted as 60): 375.5 J/(mol K)
Rotational constants (GHz): 3.433, 0.890, 0.824

**N[C@@](O)(CF)CC=O, C4H8FNO2**

Harmonic vibrations (cm^-1): 95, 112, 154, 191, 230, 329, 348, 373, 444, 455, 494, 556, 708, 736, 831, 854, 956, 971, 1013, 1044, 1101, 1124, 1186, 1242, 1267, 1337, 1357, 1407, 1425, 1440, 1484, 1516, 1673, 1766, 2957, 3042, 3069, 3097, 3133, 3512, 3598, 3791
Zero-point energy: 337 kJ/mol
Entropy at 298.15 K (vibrations below 60 cm^-1 counted as 60): 377.0 J/(mol K)
Rotational constants (GHz): 3.559, 1.395, 1.272

**N[C@@](O)(CF)CCl, C3H7ClFNO**

Harmonic vibrations (cm^-1): 110, 120, 196, 240, 304, 332, 377, 378, 445, 512, 587, 771, 818, 861, 920, 952, 1040, 1102, 1115, 1189, 1252, 1275, 1299, 1314, 1418, 1451, 1483, 1505, 1667, 3072, 3113, 3138, 3189, 3507, 3591, 3794
Zero-point energy: 290 kJ/mol
Entropy at 298.15 K (vibrations below 60 cm^-1 counted as 60): 364.5 J/(mol K)
Rotational constants (GHz): 3.507, 1.355, 1.216